**Tautomers (calculated, gas phase, 298.15 K, machine-learned potential, ±0.017 eV)**

tautomer A	tautomer B	ΔH (A to B) (eV)	ΔG (A to B) (eV)	B at equilibrium (%)
NC(=O)C=CC=CC=O	N=C(O)C=CC=CC=O	0.463	0.513	<1
NC=CC=CB(O)O	N=CCC=CB(O)O	0.268	0.253	<1
NC=CC=CC(F)(F)F	N=CCC=CC(F)(F)F	0.239	0.227	<1
NC=CC=CCCl	N=CCC=CCCl	0.182	0.170	<1